# Geometry and vibrations of CCc1cccc(C(=O)NCC#N)c1, C11H12N2O (calculated, isolated molecules, Å, at the energy minimum)

Frequencies (harmonic, cm-1): 21, 27, 42, 57, 128, 132, 166, 221, 258, 284, 304, 321, 342, 381, 418, 467, 508, 534, 574, 620, 678, 711, 751, 782, 793, 821, 871, 917, 927, 942, 988, 997, 1017, 1029, 1070, 1089, 1094, 1125, 1164, 1190, 1225, 1273, 1284, 1319, 1331, 1346, 1362, 1390, 1414, 1461, 1471, 1496, 1505, 1514, 1522, 1543, 1633, 1657, 1748, 2296, 3038, 3047, 3088, 3088, 3120, 3121, 3145, 3173, 3184, 3189, 3203, 3640
Zero-point energy: 553.8 kJ/mol
Entropy at 298.15 K (vibrations below 60 cm^-1 counted as 60): 489.2 J/(mol K)
Rotational constants (GHz): 1.308, 0.333, 0.300

26
CCc1cccc(C(=O)NCC#N)c1 C11H12N2O
H -1.8913 2.2452 -0.5048
C -0.6053 0.0350 -0.5270
O -2.5213 -0.5382 0.7629
N -2.5040 1.5096 -0.1995
C 1.4748 -1.2025 -0.4084
H 3.8794 -2.1754 1.8740
C -3.4954 2.5323 1.7665
C 0.2085 -0.9123 0.0904
C -0.1617 0.6920 -1.6740
H 1.7730 -2.9472 0.7767
C -3.7282 1.8832 0.4648
C 3.2255 -1.4685 1.3655
H -4.3068 0.9773 0.6281
C 1.9070 -0.5352 -1.5556
H 2.5903 -0.9917 2.1111
C 2.3765 -2.1702 0.3064
N -3.2958 3.0680 2.7709
H 3.8445 -0.6952 0.9114
C -1.9449 0.2856 0.0788
H 1.4386 0.8916 -3.0871
H -4.3016 2.5613 -0.1631
H 3.0264 -2.6630 -0.4179
C 1.0956 0.3988 -2.1885
H -0.8007 1.3964 -2.1890
H 2.8858 -0.7575 -1.9612
H -0.1688 -1.4195 0.9686